## Reaction thermochemistry (calculated, gas phase, 298.15 K, ±0.6 kcal/mol)

reaction: type | ΔH (kcal/mol) | ΔG (kcal/mol)
- ONc1scnc1Cl + Cl ⇌ ONc1cncs1 + ClCl: reverse of the chlorination of the aromatic ring | 28.7 | 28.1
- O=[N+]([O-])c1ncsc1NO + O ⇌ ONc1cncs1 + O[N+](=O)[O-]: reverse of the nitration of the aromatic ring with nitric acid | 30.6 | 28.6